Computed geometry and vibrations (gas phase, Å, at the energy minimum):

C#C[C@H]1C[C@@]2(Cl)CS[C@@]2(OC)C1, C9H11ClOS:

23
C#C[C@H]1C[C@@]2(Cl)CS[C@@]2(OC)C1 C9H11ClOS
H 3.53 -3.93 -0.18
C 0.14 0.86 0.57
H -0.40 2.94 0.12
C 2.77 -3.22 0.01
C -0.15 -1.28 -0.67
S -0.08 1.39 -1.75
H -3.86 0.95 -0.22
H 1.92 0.14 1.61
Cl -0.62 0.98 2.19
H -2.55 1.84 0.58
H 2.06 0.24 -0.16
C 1.39 -0.00 0.67
H 1.34 2.60 -0.11
H 0.36 -1.40 -1.62
C 1.90 -2.42 0.24
H 0.32 -1.71 1.39
H -2.68 1.84 -1.20
C -0.71 0.13 -0.52
C -2.83 1.25 -0.30
O -2.08 0.04 -0.38
H -0.96 -2.01 -0.61
C 0.86 -1.43 0.49
C 0.33 2.19 -0.15

Harmonic vibrations (cm^-1): 59, 108, 125, 147, 173, 210, 213, 258, 278, 304, 352, 388, 403, 415, 497, 507, 532, 606, 638, 649, 653, 736, 749, 811, 872, 897, 946, 991, 1007, 1044, 1070, 1088, 1134, 1160, 1166, 1180, 1196, 1225, 1234, 1239, 1263, 1306, 1314, 1339, 1388, 1471, 1479, 1491, 1492, 1503, 1523, 2176, 3043, 3048, 3065, 3081, 3083, 3119, 3136, 3143, 3148, 3157, 3463
Zero-point energy: 475.4 kJ/mol
Entropy at 298.15 K (vibrations below 60 cm^-1 counted as 60): 448.9 J/(mol K)
Rotational constants (GHz): 1.066, 0.581, 0.511

O=C([SiH3])CCC(=O)CCl, C5H9ClO2Si:

18
O=C([SiH3])CCC(=O)CCl C5H9ClO2Si
C -1.90 -1.19 -1.78
H -0.33 2.48 3.08
H 1.82 2.71 1.95
O -0.71 0.85 -1.89
H 1.20 -1.25 -1.60
C -0.69 -0.31 -1.54
H -2.38 -1.40 -0.83
H 2.08 -0.27 0.52
H 1.50 0.97 3.59
C 0.50 -0.91 -0.83
H -2.58 -0.69 -2.46
C 1.15 0.12 0.07
C 0.23 0.54 1.19
H 0.19 -1.79 -0.27
Cl -1.42 -2.75 -2.50
H 1.43 1.01 -0.49
O -0.91 0.11 1.25
Si 0.84 1.77 2.54

Harmonic vibrations (cm^-1): 11, 28, 50, 60, 95, 150, 190, 233, 328, 355, 377, 422, 481, 601, 620, 658, 702, 738, 806, 881, 909, 945, 954, 958, 983, 1016, 1065, 1134, 1198, 1215, 1245, 1284, 1370, 1399, 1439, 1461, 1469, 1696, 1774, 2255, 2262, 2295, 3039, 3063, 3082, 3094, 3118, 3179
Zero-point energy: 339.0 kJ/mol
Entropy at 298.15 K (vibrations below 60 cm^-1 counted as 60): 452.6 J/(mol K)
Rotational constants (GHz): 3.000, 0.465, 0.459

C[Si](C)(C)/C=C/C=C/c1ccc(F)cc1, C13H17FSi:

32
C[Si](C)(C)/C=C/C=C/c1ccc(F)cc1 C13H17FSi
H 2.55 -2.67 -3.23
H -2.58 5.27 -0.56
H -0.22 0.96 2.03
H 2.17 -4.48 0.62
C -1.18 3.35 2.47
H 3.49 -2.21 -1.81
H -1.74 5.09 3.62
C -1.65 3.45 0.12
H -0.20 -4.03 -2.90
Si 1.25 -3.03 -1.16
C 1.70 -3.50 0.60
F -2.72 6.51 1.69
H 0.81 -3.55 1.23
C -1.14 2.74 1.21
H -1.64 3.01 -0.87
H 2.39 -2.79 1.03
H -0.69 1.09 -1.00
C -2.19 4.72 0.27
C 2.79 -2.95 -2.21
C 0.09 -4.30 -1.88
C -0.55 1.41 1.09
H -0.82 -4.39 -1.29
C 0.23 -0.62 -0.05
C -2.20 5.28 1.54
H 0.11 -0.93 -2.10
C 0.43 -1.36 -1.15
H 0.56 -5.28 -1.93
C -0.38 0.69 -0.04
H 3.31 -3.91 -2.24
H -0.79 2.82 3.32
C -1.71 4.62 2.65
H 0.53 -1.01 0.92

Harmonic vibrations (cm^-1): 14, 32, 45, 46, 112, 133, 141, 152, 162, 172, 178, 199, 203, 243, 247, 276, 317, 376, 398, 413, 422, 475, 522, 566, 624, 647, 676, 700, 701, 717, 733, 751, 784, 804, 805, 825, 847, 862, 865, 870, 891, 891, 954, 971, 974, 1029, 1032, 1113, 1141, 1178, 1206, 1238, 1271, 1286, 1287, 1294, 1304, 1321, 1328, 1328, 1358, 1446, 1458, 1460, 1462, 1470, 1471, 1479, 1550, 1619, 1638, 1656, 1679, 3027, 3027, 3028, 3093, 3108, 3109, 3111, 3112, 3114, 3115, 3127, 3139, 3156, 3182, 3197, 3217, 3217
Zero-point energy: 681.4 kJ/mol
Entropy at 298.15 K (vibrations below 60 cm^-1 counted as 60): 560.7 J/(mol K)
Rotational constants (GHz): 1.913, 0.135, 0.131

C[Si](C)(C)/C=C/C=C\c1ccc(F)cc1, C13H17FSi:

32
C[Si](C)(C)/C=C/C=C\c1ccc(F)cc1 C13H17FSi
C -0.75 2.64 -3.08
H -2.25 0.09 3.32
H 3.12 0.40 0.14
H -0.79 0.02 -5.01
H 0.11 3.14 -3.52
C -1.31 -0.44 3.35
H -1.58 2.73 -3.78
C -0.23 -0.04 2.58
Si -0.38 0.85 -2.71
H -2.13 0.54 -0.97
H -0.32 0.83 1.95
H 3.12 -0.42 2.35
C 1.03 0.19 -0.32
C 2.16 -0.33 1.84
C 0.99 -0.73 2.64
H 2.03 1.18 -1.85
C 1.10 -1.81 3.52
H 0.10 -3.07 4.97
H 0.10 -0.25 0.02
F -2.21 -1.93 4.93
C -1.86 0.04 -1.90
H 2.04 -2.34 3.59
C -1.17 -1.53 4.19
H -1.67 -1.01 -1.68
C 0.03 -2.23 4.29
H -1.01 3.19 -2.17
C 0.04 -0.03 -4.30
H -2.73 0.10 -2.56
C 1.07 0.75 -1.55
H 0.26 -1.08 -4.12
H 0.91 0.42 -4.78
C 2.17 0.11 0.57

Harmonic vibrations (cm^-1): 18, 28, 45, 71, 96, 139, 152, 170, 174, 177, 183, 196, 208, 232, 265, 297, 329, 368, 413, 425, 447, 478, 535, 610, 636, 659, 676, 700, 702, 712, 738, 752, 774, 786, 797, 832, 847, 850, 863, 865, 874, 890, 964, 979, 987, 1034, 1037, 1080, 1113, 1177, 1195, 1227, 1266, 1277, 1287, 1287, 1295, 1318, 1329, 1337, 1427, 1444, 1458, 1460, 1461, 1470, 1470, 1478, 1548, 1610, 1634, 1656, 1672, 3026, 3026, 3027, 3092, 3107, 3108, 3110, 3111, 3113, 3114, 3144, 3155, 3165, 3184, 3196, 3216, 3216
Zero-point energy: 682.4 kJ/mol
Entropy at 298.15 K (vibrations below 60 cm^-1 counted as 60): 555.2 J/(mol K)
Rotational constants (GHz): 0.993, 0.208, 0.186

C[Si](C)(C)/C=C\C=C/c1ccc(F)cc1, C13H17FSi:

32
C[Si](C)(C)/C=C\C=C/c1ccc(F)cc1 C13H17FSi
H -2.89 -0.29 3.81
H -3.00 -0.30 -0.45
H 5.02 -0.48 -3.44
C 3.38 -2.44 -1.21
Si -2.33 0.82 1.67
C 4.22 -0.82 -2.80
H 1.30 -0.26 0.83
C -2.96 0.72 3.43
C -3.36 -0.30 0.58
H -3.33 -1.33 0.94
H 0.40 0.60 -2.75
H 3.54 -3.36 -0.65
H -2.16 2.69 0.03
H -1.83 3.25 1.67
H 2.87 0.76 -3.30
C 2.19 -1.74 -1.13
H -4.40 0.02 0.57
C 0.73 0.19 -1.81
H -0.95 0.99 -0.88
C -0.03 0.44 -0.72
C 3.01 -0.13 -2.71
C 0.30 0.10 0.65
H -2.37 1.37 4.09
C 4.38 -1.96 -2.04
H 1.39 -2.12 -0.51
C -0.55 0.24 1.70
C 1.99 -0.57 -1.86
H -4.00 1.04 3.49
H -3.49 2.94 1.16
F 5.53 -2.64 -2.13
C -2.46 2.59 1.07
H -0.14 -0.02 2.67

Harmonic vibrations (cm^-1): 22, 35, 41, 78, 89, 136, 142, 151, 167, 170, 181, 205, 218, 235, 242, 304, 361, 402, 418, 424, 483, 524, 536, 604, 639, 677, 679, 690, 701, 705, 716, 739, 776, 784, 786, 806, 833, 849, 864, 865, 869, 881, 964, 980, 987, 1030, 1034, 1047, 1113, 1177, 1193, 1227, 1265, 1273, 1289, 1290, 1297, 1318, 1331, 1378, 1434, 1453, 1457, 1460, 1460, 1470, 1471, 1478, 1547, 1596, 1633, 1656, 1670, 3026, 3027, 3028, 3108, 3108, 3109, 3110, 3112, 3114, 3116, 3147, 3152, 3173, 3183, 3197, 3216, 3217
Zero-point energy: 682.8 kJ/mol
Entropy at 298.15 K (vibrations below 60 cm^-1 counted as 60): 554.6 J/(mol K)
Rotational constants (GHz): 1.535, 0.176, 0.168

C[Si](C)(C)/C=C\C=C\c1ccc(F)cc1, C13H17FSi:

32
C[Si](C)(C)/C=C\C=C\c1ccc(F)cc1 C13H17FSi
C 0.46 3.94 -1.05
H 2.21 -1.98 2.04
C 0.84 -2.44 -1.70
H 0.39 -5.22 -0.02
C -1.14 2.50 0.07
H 0.58 -1.40 -1.92
C 2.18 -1.78 0.97
C 0.07 2.69 -0.61
H 1.22 -4.83 1.49
C -0.83 -2.42 0.88
H 3.16 -2.03 0.55
C -1.58 4.88 -0.14
H 2.12 -4.90 -0.03
H 0.03 -0.01 -0.05
H 0.11 -3.06 -2.21
H 1.39 4.10 -1.57
H 1.82 -2.64 -2.13
H -2.56 1.19 1.04
H 0.72 1.85 -0.80
H -1.37 -3.26 1.32
H -2.90 3.49 0.81
C 1.18 -4.60 0.42
C -0.38 5.02 -0.80
F -0.00 6.24 -1.22
C -1.59 1.19 0.55
H -2.44 -1.16 1.42
C -0.94 0.02 0.44
H -2.21 5.75 0.03
C -1.46 -1.23 0.95
Si 0.84 -2.79 0.14
C -1.96 3.61 0.29
H 2.03 -0.71 0.84

Harmonic vibrations (cm^-1): 15, 30, 40, 63, 113, 126, 149, 151, 154, 167, 170, 206, 216, 231, 236, 286, 360, 361, 416, 427, 442, 525, 542, 572, 624, 649, 677, 693, 699, 702, 708, 737, 781, 782, 800, 824, 840, 863, 864, 871, 879, 883, 954, 973, 974, 1024, 1032, 1088, 1115, 1178, 1213, 1245, 1271, 1288, 1289, 1290, 1297, 1324, 1330, 1346, 1402, 1447, 1456, 1459, 1460, 1469, 1470, 1477, 1549, 1602, 1636, 1655, 1678, 3026, 3027, 3028, 3108, 3108, 3110, 3111, 3112, 3113, 3115, 3131, 3142, 3174, 3184, 3194, 3214, 3217
Zero-point energy: 681.7 kJ/mol
Entropy at 298.15 K (vibrations below 60 cm^-1 counted as 60): 558.7 J/(mol K)
Rotational constants (GHz): 1.326, 0.183, 0.169